Reaction enthalpies from bond strengths, calculated (gas phase, 298.15 K, bond dissociation enthalpies in kcal/mol, machine-learned potential, ±0.5 kcal/mol)

C#Cc1cnco1 + hydrogen fluoride, F -> fluoroacetylene, C#CF + c1cocn1; broken C-C in C#Cc1cnco1 147.5, F-H in hydrogen fluoride, F 136.3; formed C-F in fluoroacetylene, C#CF 129.6, C-H in c1cocn1 121.5; ΔH 283.8 - 251.1 = 32.7 kcal/mol